Reaction enthalpies from bond strengths, calculated (gas phase, 298.15 K, bond dissociation enthalpies in kJ/mol, machine-learned potential, ±2 kJ/mol)

CC#CC=CC=CP(C)C + N → CN + C#CC=CC=CP(C)C: ΔH 65.3 kJ/mol
  broken: C-C in CC#CC=CC=CP(C)C 497.7, N-H in N 448.6
  formed: C-N in CN 352.4, C-H in C#CC=CC=CP(C)C 528.6

CC(=O)C=CC=CCC(C)=O + Cl → CC(=O)CC=CCl + C=CC(C)=O: ΔH 57.9 kJ/mol
  broken: C-C in CC(=O)C=CC=CCC(C)=O 491.1, Cl-H in Cl 431.1
  formed: C-Cl in CC(=O)CC=CCl 401.8, C-H in C=CC(C)=O 462.5